Bond lengths and angles, computed (gas phase, atoms numbered as in the SMILES, hydrogens last)

O[C@H](Br)[C@H]1CSCC[C@H]1OC(F)(F)F

{"bond": "O1-C2", "length_angstrom": 1.370}
{"bond": "C2-Br3", "length_angstrom": 1.999}
{"bond": "C2-C4", "length_angstrom": 1.529}
{"bond": "C4-C5", "length_angstrom": 1.530}
{"bond": "C5-S6", "length_angstrom": 1.804}
{"bond": "S6-C7", "length_angstrom": 1.805}
{"bond": "C7-C8", "length_angstrom": 1.520}
{"bond": "C8-C9", "length_angstrom": 1.521}
{"bond": "C9-O10", "length_angstrom": 1.462}
{"bond": "O10-C11", "length_angstrom": 1.343}
{"bond": "C11-F12", "length_angstrom": 1.337}
{"bond": "C11-F13", "length_angstrom": 1.332}
{"bond": "C11-F14", "length_angstrom": 1.324}
{"bond": "C9-C4", "length_angstrom": 1.524}

{"angle": "O1-C2-Br3", "value_degrees": 111.2}
{"angle": "O1-C2-C4", "value_degrees": 115.8}
{"angle": "Br3-C2-C4", "value_degrees": 109.3}
{"angle": "C2-C4-C5", "value_degrees": 108.6}
{"angle": "C2-C4-C9", "value_degrees": 114.6}
{"angle": "C5-C4-C9", "value_degrees": 112.4}
{"angle": "C4-C5-S6", "value_degrees": 112.3}
{"angle": "C5-S6-C7", "value_degrees": 97.2}
{"angle": "S6-C7-C8", "value_degrees": 111.9}
{"angle": "C7-C8-C9", "value_degrees": 113.6}
{"angle": "C8-C9-O10", "value_degrees": 112.1}
{"angle": "C8-C9-C4", "value_degrees": 113.0}
{"angle": "O10-C9-C4", "value_degrees": 105.4}
{"angle": "C9-O10-C11", "value_degrees": 118.3}

O[C@H](Br)[C@H]1CSCC[C@@H]1OC(F)(F)F

{"bond": "O1-C2", "length_angstrom": 1.384}
{"bond": "C2-Br3", "length_angstrom": 1.982}
{"bond": "C2-C4", "length_angstrom": 1.518}
{"bond": "C4-C5", "length_angstrom": 1.527}
{"bond": "C5-S6", "length_angstrom": 1.808}
{"bond": "S6-C7", "length_angstrom": 1.808}
{"bond": "C7-C8", "length_angstrom": 1.522}
{"bond": "C8-C9", "length_angstrom": 1.518}
{"bond": "C9-O10", "length_angstrom": 1.454}
{"bond": "O10-C11", "length_angstrom": 1.335}
{"bond": "C11-F12", "length_angstrom": 1.340}
{"bond": "C11-F13", "length_angstrom": 1.321}
{"bond": "C11-F14", "length_angstrom": 1.339}
{"bond": "C9-C4", "length_angstrom": 1.535}

{"angle": "O1-C2-Br3", "value_degrees": 110.1}
{"angle": "O1-C2-C4", "value_degrees": 109.0}
{"angle": "Br3-C2-C4", "value_degrees": 109.5}
{"angle": "C2-C4-C5", "value_degrees": 112.5}
{"angle": "C2-C4-C9", "value_degrees": 110.2}
{"angle": "C5-C4-C9", "value_degrees": 111.0}
{"angle": "C4-C5-S6", "value_degrees": 113.1}
{"angle": "C5-S6-C7", "value_degrees": 97.1}
{"angle": "S6-C7-C8", "value_degrees": 112.1}
{"angle": "C7-C8-C9", "value_degrees": 113.1}
{"angle": "C8-C9-O10", "value_degrees": 107.1}
{"angle": "C8-C9-C4", "value_degrees": 114.9}
{"angle": "O10-C9-C4", "value_degrees": 106.8}
{"angle": "C9-O10-C11", "value_degrees": 115.3}

O[C@H](Br)[C@@H]1CSCC[C@H]1OC(F)(F)F

{"bond": "O1-C2", "length_angstrom": 1.369}
{"bond": "C2-Br3", "length_angstrom": 2.001}
{"bond": "C2-C4", "length_angstrom": 1.531}
{"bond": "C4-C5", "length_angstrom": 1.528}
{"bond": "C5-S6", "length_angstrom": 1.802}
{"bond": "S6-C7", "length_angstrom": 1.802}
{"bond": "C7-C8", "length_angstrom": 1.522}
{"bond": "C8-C9", "length_angstrom": 1.520}
{"bond": "C9-O10", "length_angstrom": 1.456}
{"bond": "O10-C11", "length_angstrom": 1.344}
{"bond": "C11-F12", "length_angstrom": 1.332}
{"bond": "C11-F13", "length_angstrom": 1.336}
{"bond": "C11-F14", "length_angstrom": 1.323}
{"bond": "C9-C4", "length_angstrom": 1.523}

{"angle": "O1-C2-Br3", "value_degrees": 110.9}
{"angle": "O1-C2-C4", "value_degrees": 115.3}
{"angle": "Br3-C2-C4", "value_degrees": 110.0}
{"angle": "C2-C4-C5", "value_degrees": 110.2}
{"angle": "C2-C4-C9", "value_degrees": 114.7}
{"angle": "C5-C4-C9", "value_degrees": 109.9}
{"angle": "C4-C5-S6", "value_degrees": 112.8}
{"angle": "C5-S6-C7", "value_degrees": 96.7}
{"angle": "S6-C7-C8", "value_degrees": 112.4}
{"angle": "C7-C8-C9", "value_degrees": 111.4}
{"angle": "C8-C9-O10", "value_degrees": 111.0}
{"angle": "C8-C9-C4", "value_degrees": 113.2}
{"angle": "O10-C9-C4", "value_degrees": 105.5}
{"angle": "C9-O10-C11", "value_degrees": 118.6}

CC(C)[C@H]1C[C@H]2CCC[C@@H]2[C@H](N)C1

{"bond": "C1-C2", "length_angstrom": 1.525}
{"bond": "C2-C3", "length_angstrom": 1.526}
{"bond": "C2-C4", "length_angstrom": 1.537}
{"bond": "C4-C5", "length_angstrom": 1.533}
{"bond": "C5-C6", "length_angstrom": 1.517}
{"bond": "C6-C7", "length_angstrom": 1.526}
{"bond": "C7-C8", "length_angstrom": 1.550}
{"bond": "C8-C9", "length_angstrom": 1.548}
{"bond": "C9-C10", "length_angstrom": 1.525}
{"bond": "C10-C11", "length_angstrom": 1.523}
{"bond": "C11-N12", "length_angstrom": 1.465}
{"bond": "C11-C13", "length_angstrom": 1.531}
{"bond": "C13-C4", "length_angstrom": 1.532}
{"bond": "C10-C6", "length_angstrom": 1.525}

{"angle": "C1-C2-C3", "value_degrees": 110.0}
{"angle": "C1-C2-C4", "value_degrees": 111.5}
{"angle": "C3-C2-C4", "value_degrees": 113.8}
{"angle": "C2-C4-C5", "value_degrees": 114.2}
{"angle": "C2-C4-C13", "value_degrees": 111.6}
{"angle": "C5-C4-C13", "value_degrees": 110.2}
{"angle": "C4-C5-C6", "value_degrees": 109.5}
{"angle": "C5-C6-C7", "value_degrees": 117.7}
{"angle": "C5-C6-C10", "value_degrees": 111.4}
{"angle": "C7-C6-C10", "value_degrees": 102.3}
{"angle": "C6-C7-C8", "value_degrees": 104.7}
{"angle": "C7-C8-C9", "value_degrees": 105.9}
{"angle": "C8-C9-C10", "value_degrees": 103.9}
{"angle": "C9-C10-C11", "value_degrees": 119.1}